# Geometry (calculated, gas phase, Å, at the energy minimum)

29
C11H14N2O2
H -1.8968 2.7757 -0.6491
H -1.5622 -2.0720 -1.3888
C -1.0771 -4.3496 0.1788
H 2.9621 2.8886 0.2174
H -1.9934 -4.3953 -0.4174
H -0.6554 -5.3519 0.2366
C -0.6634 -2.0952 -0.7800
H 0.7930 -3.3809 1.1884
H 0.7247 -0.9505 0.2778
H -1.8464 -3.0280 1.5463
C -0.1972 4.0242 -0.2600
H 2.7028 5.2526 0.6262
N -1.2719 -3.8607 1.5421
H -0.7571 4.9491 -0.3109
O -2.0187 0.3543 -1.0205
H 1.8265 0.7475 -0.0967
C -0.0563 -3.4406 -0.5089
C -0.1804 -0.9437 -0.3110
C 1.1804 4.0671 -0.0095
N 1.8318 5.2849 0.1250
C 1.2442 1.6565 -0.1356
C -0.8357 2.8139 -0.4478
C -0.1298 1.6081 -0.3813
C -0.8693 0.3410 -0.6065
O 1.1118 -3.3671 0.2753
H 0.2219 -3.8943 -1.4635
C 1.8945 2.8680 0.0413
H -1.7327 -4.5524 2.1142
H 1.2501 6.0508 0.4181
SMILES: NC[C@H](O)/C=C/C(=O)c1ccc(N)cc1